## Reaction energies (calculated, gas phase, 298.15 K, ±0.8 kcal/mol)

reaction: type | heat of reaction (kcal/mol) | ΔG (kcal/mol)
- CC(=O)Oc1ccc([N+](=O)[O-])c([N+](=O)[O-])n1 + O -> CC(=O)Oc1ccc([N+](=O)[O-])cn1 + O[N+](=O)[O-]: reverse of the nitration of the aromatic ring with nitric acid | 18.6 | 17.0
- CC(=O)O + O=[N+]([O-])c1ccc(O)nc1 -> CC(=O)Oc1ccc([N+](=O)[O-])cn1 + O: reverse of the hydrolysis of the C(=O)-O bond | 8.5 | 9.6
- COC(=O)C1CC(N(C)C)CCC1=NO + O -> COC(=O)C1CC(N(C)C)CCC1=O + NO: reverse of the oxime formation | 11.6 | 9.0
- COC(=O)C1CC(N(C)C)CCC1(O)C#N -> COC(=O)C1CC(N(C)C)CCC1=O + C#N: reverse of the addition of hydrogen cyanide to the carbonyl group | 14.3 | 2.5